Conformers, calculated (isolated molecules, atoms numbered as in the SMILES, hydrogens last, machine-learned potential, ±0.1 kcal/mol)

CN(C)C(=C=O)Cc1ccc(Cl)cc1

{"conformer": "1", "shape": "C1-N2-C4-C5 77°; N2-C4-C7-C8 61°; C4-C7-C8-C9 83°", "energy_above_the_lowest_kcal_per_mol": 0.00}
{"conformer": "2", "shape": "C1-N2-C4-C5 82°; N2-C4-C7-C8 -66°; C4-C7-C8-C9 92°", "energy_above_the_lowest_kcal_per_mol": 0.38}
{"conformer": "3", "shape": "C1-N2-C4-C5 42°; N2-C4-C7-C8 69°; C4-C7-C8-C9 -83°", "energy_above_the_lowest_kcal_per_mol": 0.39}
{"conformer": "4", "shape": "C1-N2-C4-C5 33°; N2-C4-C7-C8 -178°; C4-C7-C8-C9 88°", "energy_above_the_lowest_kcal_per_mol": 0.42}

NS(=O)(=O)c1cnnc2ncccc12

{"conformer": "1", "shape": "H15-N1-S2-O3 145°; N1-S2-C5-C6 112°", "energy_above_the_lowest_kcal_per_mol": 0.00}
{"conformer": "2", "shape": "H15-N1-S2-O3 -132°; N1-S2-C5-C6 0°", "energy_above_the_lowest_kcal_per_mol": 0.05}
{"conformer": "3", "shape": "H15-N1-S2-O3 -45°; N1-S2-C5-C6 -106°", "energy_above_the_lowest_kcal_per_mol": 0.47}